Isomers, calculated (gas phase, 298.15 K):

**C8H15NO2 (±0.009 eV)**

| isomer | enthalpy above the lowest of these (eV) |
| --- | --- |
| CC(C)[C@@H]1CC[C@H]([N+](=O)[O-])C1 | 0.000 |
| CC(C)[C@@H]1CC[C@@H]([N+](=O)[O-])C1 | 0.002 |

**C14H19NO2 (±0.012 eV)**

| isomer | enthalpy above the lowest of these (eV) |
| --- | --- |
| C=C(C)C/N=C(\Cc1ccc(OC)cc1)OC | 0.000 |
| C=C(C)C/N=C(/Cc1ccc(OC)cc1)OC | 0.170 |

**C7H7N3O2 (±0.02 eV)**

| isomer | enthalpy above the lowest of these (eV) |
| --- | --- |
| O=[N+]([O-])C/N=C/c1ccncc1 | 0.000 |
| N/N=C/c1ccc([N+](=O)[O-])cc1 | 0.182 |
| O=[N+]([O-])/C=N/Cc1ccncc1 | 0.247 |
| O=[N+]([O-])[C@@H]1N[C@H]1c1ccncc1 | 0.379 |
| O=[N+]([O-])[C@@H]1CN1c1ccncc1 | 0.668 |